Conformers of CC(C)(C)COC(=O)[C@H](O)CO, computed (isolated molecules, atoms numbered as in the SMILES, hydrogens last, from a machine-learned potential, ±0.1 kcal/mol):

conformer	shape	energy above the lowest (kcal/mol)
1	C1-C2-C5-O6 58°; C2-C5-O6-C7 105°; C5-O6-C7-O8 3°; O6-C7-C9-O10 178°; C7-C9-O10-H25 8°; hydrogen bond O10-H···O8 2.03 Å	0.00
2	C1-C2-C5-O6 -178°; C2-C5-O6-C7 -108°; C5-O6-C7-O8 -1°; O6-C7-C9-O10 178°; C7-C9-O10-H25 8°; hydrogen bond O10-H···O8 2.03 Å	0.96